Calculated positions (Å), displacements from the relaxed shape (Å), forces (kJ/mol/Å, ±0.9) and work on the way back, half of force times distance (kJ/mol), distorted molecules. Atoms in the order of the SMILES, hydrogens last

OC[SiH3]

Positions:
O1 1.389 0.588 -0.666
C2 0.425 -0.436 -0.416
Si3 -0.972 0.385 0.622
H4 2.080 0.227 -1.223
H5 -0.018 -0.801 -1.347
H6 0.879 -1.295 0.088
H7 -1.572 1.426 -0.008
H8 -0.342 0.754 1.952
H9 -1.921 -0.759 0.944

Displacements:
O1 0.000 0.000 0.000
C2 0.000 0.000 0.000
Si3 -0.052 0.090 -0.054
H4 0.000 0.000 0.000
H5 0.000 0.000 0.000
H6 0.000 0.000 0.000
H7 0.000 0.000 0.000
H8 0.000 0.000 0.000
H9 0.000 0.000 0.000

Forces:
O1 8.6 -0.3 -5.8
C2 -57.3 50.3 7.1
Si3 190.3 -334.5 207.2
H4 3.0 1.2 -1.8
H5 6.8 -3.3 -7.7
H6 -16.5 9.9 13.5
H7 -115.8 202.6 -125.4
H8 -37.2 10.6 -62.5
H9 18.1 63.6 -24.6

Work:
O1 0.0
C2 0.0
Si3 25.6
H4 0.0
H5 0.0
H6 0.0
H7 0.0
H8 0.0
H9 0.0

Sum of the work: 25.6 kJ/mol. Energy above the relaxed shape: 24.2 kJ/mol

C=C[C@@H](N/C=C\C#CC)[S@@](C)=O

Positions:
C1 0.473 -1.827 -1.921
C2 0.495 -2.384 -0.727
C3 0.402 -1.667 0.529
N4 0.507 -0.262 0.519
C5 1.728 0.355 0.240
C6 1.834 1.585 -0.369
C7 0.668 2.238 -0.806
C8 -0.307 2.765 -1.175
C9 -1.549 3.473 -1.603
S10 -1.168 -2.087 1.309
C11 -0.830 -1.410 2.961
O12 -2.141 -1.171 0.725
H13 0.494 -0.708 -2.031
H14 0.515 -2.345 -2.900
H15 0.477 -3.479 -0.652
H16 1.163 -2.078 1.272
H17 -0.336 0.183 0.118
H18 2.623 -0.191 0.529
H19 2.833 1.992 -0.512
H20 -1.407 4.570 -1.733
H21 -1.891 3.069 -2.561
H22 -2.368 3.308 -0.903
H23 -0.003 -2.067 3.450
H24 -1.714 -1.466 3.490
H25 -0.525 -0.406 2.865

Displacements:
C1 -0.035 -0.040 0.014
C2 0.007 0.017 0.027
C3 -0.030 0.015 -0.033
N4 -0.009 -0.008 0.012
C5 0.008 0.005 0.028
C6 -0.002 0.031 0.011
C7 -0.020 -0.026 0.019
C8 0.029 -0.036 0.011
C9 0.012 0.009 0.017
S10 0.029 -0.002 -0.028
C11 -0.009 0.015 -0.001
O12 0.020 -0.028 0.011
H13 -0.014 0.001 -0.017
H14 -0.017 0.012 -0.048
H15 -0.012 0.005 0.046
H16 -0.027 -0.001 0.027
H17 -0.031 -0.001 0.015
H18 0.023 0.006 0.005
H19 0.017 0.006 0.000
H20 -0.012 0.037 0.009
H21 0.013 0.007 0.012
H22 -0.015 -0.014 -0.014
H23 0.062 -0.017 0.014
H24 0.033 0.000 -0.040
H25 -0.045 -0.006 0.015

Forces:
C1 33.8 180.7 -171.6
C2 -25.0 -172.1 -93.3
C3 163.6 -30.3 227.9
N4 -12.7 130.3 -52.1
C5 -31.3 80.8 -66.2
C6 48.4 -172.2 85.5
C7 360.0 -152.5 114.7
C8 -471.5 275.1 -157.7
C9 44.7 -0.5 -24.1
S10 7.0 -73.2 123.4
C11 283.2 -218.8 -53.0
O12 -103.6 82.0 -71.8
H13 -11.5 -114.4 25.2
H14 -8.5 0.3 101.4
H15 8.8 36.8 4.0
H16 -64.7 29.8 -80.8
H17 72.5 -12.6 24.3
H18 -24.1 3.8 3.8
H19 -40.0 5.2 0.7
H20 9.0 -83.7 20.1
H21 12.3 10.8 9.5
H22 17.8 3.5 12.5
H23 -139.9 114.0 -69.4
H24 -176.0 -30.8 106.0
H25 47.6 107.8 -18.9

Work:
C1 5.4
C2 2.8
C3 6.4
N4 0.8
C5 0.8
C6 2.2
C7 0.5
C8 12.7
C9 -0.1
S10 1.6
C11 2.9
O12 2.6
H13 0.2
H14 2.4
H15 -0.1
H16 0.2
H17 0.9
H18 0.3
H19 0.3
H20 1.5
H21 -0.2
H22 0.2
H23 5.8
H24 5.0
H25 1.5

Sum of the work: 56.8 kJ/mol. Energy above the relaxed shape: 56.7 kJ/mol